A distorted molecule, calculated positions (Å) and forces (eV/Å, ±0.009). Atoms in the order of the SMILES, hydrogens last

# NC(=O)[C@@H](O)C(=O)CO

Energy above the relaxed shape: 5.17 eV

16
positions, forces
N -1.17 -1.34 -1.81 5.39 -3.43 3.63
C -0.19 -1.06 -0.83 2.72 -2.06 -3.70
O 0.64 -1.99 -0.52 -2.44 2.56 0.40
C 0.17 0.45 -0.65 -8.43 -1.51 1.71
O -0.86 1.28 -1.47 -0.38 0.24 4.66
C -0.08 0.84 1.04 1.12 -2.56 -14.54
O -0.92 1.53 1.13 -10.23 8.52 3.23
C 0.77 0.26 1.75 10.64 -5.28 7.27
O 2.03 -0.28 1.21 -2.09 0.39 0.14
H -1.34 -2.26 -2.14 0.34 -0.42 0.46
H -1.79 -0.72 -2.01 -4.32 4.99 -1.53
H 0.96 0.90 -0.96 5.68 1.19 -1.83
H -1.38 1.82 -0.68 1.77 -1.90 -2.67
H 1.02 1.03 2.44 0.97 0.49 1.45
H 0.29 -0.48 2.29 -0.97 -1.69 1.45
H 1.76 -1.13 0.79 0.23 0.47 -0.14